Bond dissociation enthalpy by substituent, computed (isolated molecules, 298.15 K, ±2 kJ/mol)

substituent	molecule	product	bond dissociation enthalpy (kJ/mol)
vinyl	C=CCCC(C)P(C)(C)=O	C=C[CH]CC(C)P(C)(C)=O + [H]	356.1
amino	CC(CCN)P(C)(C)=O	CC(C[CH]N)P(C)(C)=O + [H]	378.4
formyl	CC(CCC=O)P(C)(C)=O	CC(C[CH]C=O)P(C)(C)=O + [H]	380.8
nitro	CC(CC[N+](=O)[O-])P(C)(C)=O	CC(C[CH][N+](=O)[O-])P(C)(C)=O + [H]	403.3
aminomethyl	CC(CCCN)P(C)(C)=O	CC(C[CH]CN)P(C)(C)=O + [H]	407.1
carbamoyl	CC(CCC(N)=O)P(C)(C)=O	CC(C[CH]C(N)=O)P(C)(C)=O + [H]	412.2
ethyl	CCCCC(C)P(C)(C)=O	CC[CH]CC(C)P(C)(C)=O + [H]	412.4
H	CCC(C)P(C)(C)=O	[CH2]CC(C)P(C)(C)=O + [H]	423.9